# Proton affinities (calculated, isolated molecules, 298.15 K, ±2 kJ/mol)

## NCc1ncc(S)cn1

ion formed: atom | proton affinity (kJ/mol)
NCc1ncc(S)c[nH+]1: N | 945
[NH3+]Cc1ncc(S)cn1: N | 939
NCc1ncc([SH2+])cn1: S | 749

## NCCCP(=O)(O)O

[NH3+]CCCP(=O)(O)O: N | 960

## CC(N)CC(F)(F)F

CC([NH3+])CC(F)(F)F: N | 898

## C#CCOCF

C#CC[OH+]CF: O | 746

## O=C(O)CCO[N+](=O)[O-]

O=[N+]([O-])OCCC(O)=[OH+]: O | 797
O=C([OH2+])CCO[N+](=O)[O-]: O | 721

## CC(=O)N(C)CP(C)C

CC(=O)N(C)C[PH+](C)C: P | 987
CC(=[OH+])N(C)CP(C)C: O | 929